Reaction enthalpies from bond strengths, computed (isolated molecules, 298.15 K, bond dissociation enthalpies in kJ/mol, ±3 kJ/mol)

O=C(OCCl)c1cccc(C2CC2)c1 + Br → O=C(OCBr)c1cccc(C2CC2)c1 + Cl
Broken: C-Cl in O=C(OCCl)c1cccc(C2CC2)c1 338.8, Br-H in Br 364.7
Formed: C-Br in O=C(OCBr)c1cccc(C2CC2)c1 278.9, Cl-H in Cl 431.1
ΔH = 703.5 - 710.0 = -6.5 kJ/mol